**Computed proton affinities (gas phase, 298.15 K, ±2 kJ/mol)**

CCCN(C)C

| ion formed | atom | proton affinity (kJ/mol) |
| --- | --- | --- |
| CCC[NH+](C)C | N | 964.9 |

COc1nc(OC(C)=O)c[nH]1

| ion formed | atom | proton affinity (kJ/mol) |
| --- | --- | --- |
| COc1[nH]cc(OC(C)=O)[nH+]1 | N | 943.9 |
| COc1nc(OC(C)=[OH+])c[nH]1 | O | 900.7 |
| C[OH+]c1nc(OC(C)=O)c[nH]1 | O | 735.2 |

OCN1CCN(S)CC1

| ion formed | atom | proton affinity (kJ/mol) |
| --- | --- | --- |
| OC[NH+]1CCN(S)CC1 | N | 933.6 |
| OCN1CC[NH+](S)CC1 | N | 914.4 |
| OCN1CCN([SH2+])CC1 | S | 806.9 |

C#Cc1nc2ccc(C3CC3)cc2[nH]1

| ion formed | atom | proton affinity (kJ/mol) |
| --- | --- | --- |
| C#Cc1[nH]c2cc(C3CC3)ccc2[nH+]1 | N | 965.7 |

CSCOCC1CC1

| ion formed | atom | proton affinity (kJ/mol) |
| --- | --- | --- |
| C[SH+]COCC1CC1 | S | 842.8 |
| CSC[OH+]CC1CC1 | O | 832.2 |